Reaction enthalpies from bond strengths, computed (isolated molecules, 298.15 K, bond dissociation enthalpies in kJ/mol, machine-learned potential, ±2 kJ/mol)

Fc1ncccc1Oc1ccccc1 + hydrogen bromide (Br) -> Fc1ncccc1Br + phenol (Oc1ccccc1): ΔH -7.9 kJ/mol
  broken: C-O in Fc1ncccc1Oc1ccccc1 333.9, Br-H in hydrogen bromide (Br) 364.7
  formed: C-Br in Fc1ncccc1Br 339.9, O-H in phenol (Oc1ccccc1) 366.6

NCC(=O)C1CO1 + methane (C) -> methylamine (CN) + acetyloxirane (CC(=O)C1CO1): ΔH 17.9 kJ/mol
  broken: N-C in NCC(=O)C1CO1 332.9, C-H in methane (C) 438.0
  formed: N-C in methylamine (CN) 352.4, C-H in acetyloxirane (CC(=O)C1CO1) 400.6